Calculated reaction enthalpies from bond strengths (gas phase, 298.15 K, bond dissociation enthalpies in kcal/mol, ±0.6 kcal/mol)

CCC1CCC(C=O)CC1Br + O -> O=CO + CCC1CCCCC1Br
Broken: C-C in CCC1CCC(C=O)CC1Br 83.4, O-H in O 118.6
Formed: C-O in O=CO 109.2, C-H in CCC1CCCCC1Br 99.5
ΔH = 202.0 - 208.7 = -6.7 kcal/mol

CN(C)C1CC(CN)CCC1C(C)(C)C + ClCl -> CC(C)(C)Cl + CN(C)C1CC(CN)CCC1Cl
Broken: C-C in CN(C)C1CC(CN)CCC1C(C)(C)C 81.0, Cl-Cl in ClCl 57.8
Formed: C-Cl in CC(C)(C)Cl 85.4, C-Cl in CN(C)C1CC(CN)CCC1Cl 84.6
ΔH = 138.8 - 170.0 = -31.2 kcal/mol